Heats of reaction, calculated (isolated molecules, 298.15 K, ±0.6 kcal/mol):

| reaction | type | heat of reaction (kcal/mol) |
| --- | --- | --- |
| CS(=O)C(O)CC=O + ClCl (chlorine) ⇌ CS(=O)C(O)(Cl)CC=O + Cl (hydrogen chloride) | chlorination of a saturated carbon | -29.9 |
| CS(=O)C(O)CC=O + NO (hydroxylamine) ⇌ CS(=O)C(O)CC=NO + O (water) | oxime formation | -12.4 |
| CS(=O)C(O)CC=O + [H][H] (hydrogen) ⇌ CS(=O)C(O)CCO | hydrogenation of the C=O bond | -17.6 |
| CS(=O)C(O)CC=O + CO (methanol) ⇌ COC(O)CC(O)S(C)=O | addition of methanol to the carbonyl group | -12.4 |
| CSC(O)CC=O + OO (hydrogen peroxide) ⇌ CSC(O)CC(=O)O + O (water) | oxidation of the C(=O)-H group with hydrogen peroxide | -89.3 |
| CSC(O)CC=O + OO (hydrogen peroxide) ⇌ CS(=O)C(O)CC=O + O (water) | oxidation of the sulfur atom with hydrogen peroxide | -53.8 |
| CSC(O)CC=O ⇌ CSC=CC=O + O (water) | loss of water | 7.0 |
| CSC(O)CC=O + C#N (hydrogen cyanide) ⇌ CSC(O)CC(O)C#N | addition of hydrogen cyanide to the carbonyl group | -14.5 |
| N#CCC(O)CC=O + C#N (hydrogen cyanide) ⇌ N#CCC(O)CC(O)C#N | addition of hydrogen cyanide to the carbonyl group | -11.8 |
| N#CCC(O)CC=O + C (methane) ⇌ CCC=O (propanal) + N#CCCO | exchange of groups with methane | 7.8 |
| N#CCC(O)CC=O ⇌ N#CCC=CC=O + O (water) | loss of water | 12.0 |
| N#CCC(O)CC=O + C (methane) ⇌ C=O (formaldehyde) + CCC(O)CC#N | exchange of groups with methane | 11.7 |
| NC(=O)C(O)CC=O ⇌ NC(=O)C=CC=O + O (water) | loss of water | 13.0 |
| NC(=O)C(O)CC=O ⇌ NC(=O)C(=O)CC=O + [H][H] (hydrogen) | loss of hydrogen from the alcohol | 21.1 |
| NC(=O)C(O)CC=O + C (methane) ⇌ CC(N)=O (acetamide) + O=CCCO | exchange of groups with methane | 8.0 |
| NC(=O)C(O)CC=O + CN (methylamine) ⇌ CN=CCC(O)C(N)=O + O (water) | imine formation with methylamine | -6.2 |
| O=CCC(O)B(O)O + C (methane) ⇌ CC(O)B(O)O + CC=O (acetaldehyde) | exchange of groups with methane | 5.2 |
| O=CCC(O)B(O)O + C#N (hydrogen cyanide) ⇌ N#CC(O)CC(O)B(O)O | addition of hydrogen cyanide to the carbonyl group | -11.6 |
| O=CCC(O)B(O)O + ClCl (chlorine) ⇌ O=CC(Cl)C(O)B(O)O + Cl (hydrogen chloride) | chlorination of a saturated carbon | -27.1 |
| O=CCC(O)B(O)O + OO (hydrogen peroxide) ⇌ O=C(O)CC(O)B(O)O + O (water) | oxidation of the C(=O)-H group with hydrogen peroxide | -88.9 |
| O=CCC(O)Br + NO (hydroxylamine) ⇌ ON=CCC(O)Br + O (water) | oxime formation | -12.9 |
| O=CCC(O)Br + CO (methanol) ⇌ COC(O)CC(O)Br | addition of methanol to the carbonyl group | -13.1 |
| O=CCC(O)Br + Cl (hydrogen chloride) ⇌ O=CCC(O)Cl + Br (hydrogen bromide) | exchange of bromine for chlorine | 1.4 |
| O=CCC(O)Br + N (ammonia) ⇌ NC(O)CC=O + Br (hydrogen bromide) | exchange of bromine for amino | -0.7 |
| O=CCC(O)CC(=O)O ⇌ O=CCC=CC(=O)O + O (water) | loss of water | 12.7 |
| O=CCC(O)CC(=O)O + C (methane) ⇌ C=O (formaldehyde) + CCC(O)CC(=O)O | exchange of groups with methane | 10.3 |
| O=CCC(O)CC(=O)O + [H][H] (hydrogen) ⇌ O=C(O)CC(O)CCO | hydrogenation of the C=O bond | -17.7 |
| O=CCC(O)CC(=O)O + CN (methylamine) ⇌ CNC(=O)CC(O)CC=O + O (water) | condensation of the acid with methylamine | -7.9 |
| O=CCC(O)CO + OO (hydrogen peroxide) ⇌ O=C(O)CC(O)CO + O (water) | oxidation of the C(=O)-H group with hydrogen peroxide | -89.0 |
| O=CCC(O)CO ⇌ O=CCC=CO + O (water) | loss of water | 8.4 |
| O=CCC(O)CO + C (methane) ⇌ C=O (formaldehyde) + CCC(O)CO | exchange of groups with methane | 12.4 |
| O=CCC(O)CO + C (methane) ⇌ CCC=O (propanal) + OCCO (ethylene glycol) | exchange of groups with methane | 8.1 |